Isomers, computed (isolated molecules, 298.15 K)

**C5H12BNO (±1.5 kJ/mol)**

isomer: enthalpy above the lowest of these (kJ/mol)
CCCBNC(C)=O: 0.0
CC(C)BCC(N)=O: 114.1
CN(C)CB[C@@H]1CO1: 369.1

**C12H13NO2S (±1.1 kJ/mol)**

C=C[C@@H](C)S/C=C/c1ccc([N+](=O)[O-])cc1: 0.0
C=C[C@@H](C)S/C=C\c1ccc([N+](=O)[O-])cc1: 1.8

**C11H11NS (±2 kJ/mol)**

CSc1cccc2ccc(N)cc12: 0.0
CSc1ccc2cccc(N)c2c1: 3.9
NCc1ccc2cccc(S)c2c1: 17.7
NCc1cccc2ccc(S)cc12: 18.2
Sc1ccc(Cc2ccccc2)[nH]1: 46.8
Nc1ccc(Cc2ccccc2)s1: 56.5
C=Cc1c[nH]c2cc(SC)ccc12: 78.3
Sc1cccc2cc(C3CC3)[nH]c12: 90.5

**C12H20O (±1 kJ/mol)**

C=C[C@@]12CCCCC[C@@H]1CCOC2: 0.0
C=C[C@@]12CCCCC[C@H]1CCOC2: 1.6

**C4H8N4O (±1.7 kJ/mol)**

COc1nc(CN)n[nH]1: 0.0
CNc1n[nH]c(OC)n1: 2.2
Nc1cnnn1CCO: 54.1
CNCOc1cn[nH]n1: 85.1
CCOc1nnnn1C: 100.1
CCOCn1cnnn1: 121.0
CN(C)CC(=O)N=[N+]=[N-]: 136.3

**C10H9N7 (±3 kJ/mol)**

Nc1nnc(Cc2cnnc3cnccc23)[nH]1: 0.0
Cn1cnnc1Cc1nnc2ncccc2n1: 40.2
c1cnc2c(CCc3c[nH]nn3)nncc2n1: 79.1
c1nnn(CNc2ccc3cnncc3c2)n1: 89.6
c1cc2ccnc(CCn3ncnn3)c2nn1: 92.3
C(#Cn1cnnn1)[C@@H]1NCCc2nccnc21: 264.6

**C9H14O3 (±0.9 kJ/mol)**

COC[C@@H]1CC[C@@H]([C@H]2CO2)C1=O: 0.0
COC[C@@H]1CC[C@H]([C@H]2CO2)C1=O: 0.7
COC[C@@H]1CC[C@@H]([C@@H]2CO2)C1=O: 0.8
COC[C@@H]1CC[C@H]([C@@H]2CO2)C1=O: 2.3

**C15H17N3O (±1.2 kJ/mol)**

CN(C/C=N/[C@@H]1CCc2ccccc21)c1ccon1: 0.0
CN(C/C=N\[C@@H]1CCc2ccccc21)c1ccon1: 20.3